# Geometry (calculated, gas phase, Å, at the energy minimum)

39
C15H20N2O2
C 0.4875 -1.3160 0.9391
H -1.9357 -2.5971 0.3642
H 0.4129 -0.3493 -1.4462
H 2.0926 2.3750 2.4062
H 0.7605 0.4439 2.8576
C -2.3393 0.7117 -0.1972
C 2.5406 -0.6065 -1.0845
C -1.7325 -0.4675 0.2372
C 2.7533 -0.2078 0.3765
H 3.7789 -0.4669 0.6535
H 2.2375 -0.2088 3.5125
C -3.5799 0.6898 -0.8157
H -1.8339 1.6579 -0.0448
H 3.4490 -0.3426 -1.6321
H 2.3063 -1.7752 1.7985
C 1.3373 1.5824 -1.3493
H 2.1973 2.1034 -1.7881
N -0.4814 -0.3557 0.8740
H 3.4249 1.8614 0.1449
H 3.5783 1.4325 2.4907
C 1.8413 -0.8510 1.4631
H 0.4280 2.0707 -1.6949
C -4.2462 -0.5182 -1.0212
C 1.7895 0.1947 2.6069
C 1.3560 0.1125 -1.7323
H 1.4267 0.0334 -2.8186
C -2.3951 -1.6785 0.0410
H -4.0352 1.6173 -1.1380
C -3.6371 -1.6923 -0.5819
N -5.5266 -0.5419 -1.5920
H -4.1430 -2.6388 -0.7250
O 0.3181 -2.4771 0.6036
H -5.7027 0.2249 -2.2204
H 2.4188 -1.6868 -1.1666
H -0.1285 0.5894 0.9324
H -5.7539 -1.4182 -2.0328
O 1.3730 1.7651 0.0656
C 2.6063 1.2944 0.6035
C 2.5566 1.4359 2.1105

Structure: Nc1ccc(NC(=O)[C@@H]2CC[C@@H]3OCCC[C@@H]32)cc1

39
C15H20N2O2
H -2.0036 0.4280 0.1022
C -0.0663 -0.6622 -3.8698
H 2.8169 0.7466 6.5437
N 2.7778 1.4334 5.8089
O -2.4201 0.0291 -3.7614
H -4.3006 0.5184 -1.0048
C -1.0189 -0.0546 -1.7752
H 0.0922 0.3379 -4.2730
H -0.0457 -1.3676 -4.6973
C -1.3811 -0.6694 -3.1172
H 3.3884 2.4061 3.4125
H 1.8129 -0.2930 -2.8101
O 1.7384 0.8915 -0.6759
H -0.7272 0.9836 -1.9709
C 0.9764 -0.9868 -2.7732
H 1.3714 -1.9957 -2.8793
H 1.2119 -0.6842 5.4147
H 0.3394 -1.3630 0.9965
C 2.3679 0.9207 4.5722
C 1.5219 -0.1867 4.5051
H 0.4108 -1.5108 3.2500
C -3.3748 0.6046 -1.5761
H -3.1571 1.6682 -1.6914
C 2.7363 1.5427 3.3809
H -1.7070 -1.7094 -2.9431
H -4.3545 0.5365 -3.5077
H -2.4792 -1.1119 -0.6151
C 1.0647 -0.0800 -0.3811
H 3.6341 1.9609 5.7667
C 1.4377 -0.0210 2.0922
C -3.5912 -0.0066 -2.9552
H -0.0376 -1.8138 -1.0235
H 2.5765 1.5798 1.2384
C 2.2832 1.0861 2.1489
C 0.2484 -0.8319 -1.4128
H -3.9197 -1.0492 -2.8474
N 0.9246 -0.5531 0.8916
C -2.2138 -0.0737 -0.8439
C 1.0667 -0.6493 3.2809

Structure: Nc1ccc(NC(=O)[C@@H]2CC[C@@H]3OCCC[C@H]32)cc1

39
C15H20N2O2
C -3.2566 -3.3992 0.8679
N -0.6439 -0.9810 -0.0710
H 3.9223 1.3708 -1.9937
H -0.9809 2.8536 -0.6333
C 0.6945 2.5969 0.7218
H 1.2959 4.8798 -0.6998
H -0.9026 -4.2845 3.1208
H -2.7952 -5.7725 3.0619
H 0.3229 -2.4782 1.9804
H 2.4271 1.3383 0.4735
O 1.4651 -1.0124 0.7994
H 0.1225 1.9484 1.3887
H 3.0246 3.2772 -0.9015
C -1.2732 -2.0352 0.6223
H -1.2090 -0.5205 -0.7624
C 2.8637 1.5120 -2.2055
C 0.9909 0.5992 -0.9030
C 0.5848 4.1958 -1.1831
H -0.7592 4.1841 0.4932
H 1.2964 3.2488 1.3605
C 2.0711 0.2129 -1.9296
C -2.6669 -4.1046 1.9171
H -4.2617 -3.6453 0.5509
C -0.6770 -2.7320 1.6723
O 1.2914 3.2857 -2.0091
C 0.6448 -0.5427 0.0291
H -3.0402 -1.8487 -0.5855
H -0.0508 4.7780 -1.8473
C -0.2278 3.4635 -0.1306
N -3.3814 -5.0929 2.6056
C 2.2775 2.5665 -1.2742
H 0.0997 0.9545 -1.4244
H 2.7710 1.8517 -3.2350
H 1.6370 -0.2112 -2.8329
H -4.0864 -5.5476 2.0492
H 2.7181 -0.5414 -1.4832
C -2.5662 -2.3810 0.2302
C -1.3756 -3.7530 2.3049
C 1.6332 1.7662 -0.1448

Structure: Nc1ccc(NC(=O)[C@@H]2CC[C@H]3OCCC[C@H]32)cc1

47
C17H24N4O2
H -3.0002 0.8758 3.0451
C -1.3786 -2.9443 2.3480
H 2.2031 0.9747 0.7069
C -1.9138 -0.9820 3.3484
C -1.0884 -0.2384 0.9817
N 1.3129 0.7004 2.5838
H -3.0291 -1.8188 1.8803
H 0.8339 3.0344 -3.6006
C -2.6479 0.2287 3.8555
C 0.3831 0.0375 -1.0537
H 1.4183 2.9760 -5.9803
H -1.2898 -1.1199 0.3740
C 1.1398 -0.3171 -3.9746
C 1.4251 0.3566 1.1560
H -1.5259 -3.3688 1.3571
H 1.7472 -0.6768 1.0533
C -0.1077 -2.0266 2.3971
H -3.5001 -0.0465 4.4739
H 0.4412 1.9638 -1.6472
C 0.9061 0.9024 -3.3413
H 1.6485 1.6439 2.7278
O -1.7427 0.9655 4.7013
H 0.5279 -2.2041 1.5337
H -0.6547 1.4541 2.5821
H 2.3069 1.6227 -7.7923
N -2.5663 -2.1243 2.7291
H -0.1266 1.6007 0.3282
O 0.4716 -1.1541 -1.2980
H 0.4722 -2.2145 3.3007
H -1.2799 -3.7681 3.0525
C -0.3418 0.7477 4.4911
H 0.1520 1.6291 4.8991
C 1.0132 2.0800 -4.0808
C 1.5854 0.8344 -6.0677
H 0.0160 -0.1239 5.0461
H -1.4537 -1.3967 4.2525
N 1.8615 0.7922 -7.4391
C 1.4744 -0.3382 -5.3232
C 0.1078 0.5335 0.3554
N 0.5691 1.0232 -1.9761
H 1.0602 -1.2334 -3.4153
H 1.6501 -1.2917 -5.8043
C 1.3467 2.0498 -5.4252
H -1.9729 0.4041 0.9537
C -0.7433 -0.6281 2.4258
C -0.0743 0.6167 3.0061
H 2.3634 -0.0317 -7.7266

Structure: Nc1ccc(NC(=O)[C@@H]2CN[C@@H]3COC[C@H]4NCC[C@@]43C2)cc1

23
C8H10N2O3
N -1.1286 -0.6316 -1.5777
C 1.2339 -0.1982 -1.3025
H 0.6265 1.5625 2.0542
H -1.7353 1.6881 1.4897
O -1.9075 -0.2405 2.0307
O -1.9237 -2.1471 -0.0547
H 4.0642 1.1135 1.1179
C 2.1042 0.9630 0.6199
H -1.8964 -1.1009 1.5932
C -0.0622 -0.0890 -0.8058
C -0.2897 0.5632 0.4076
H -3.2345 -2.7927 -1.7909
H 1.3987 -0.7118 -2.2404
H -2.4253 0.6624 0.2326
H 3.3092 0.2440 -1.0113
C -1.6622 0.7118 1.0135
N 3.1720 1.5362 1.3122
C 2.3090 0.3307 -0.6082
C 0.8032 1.0694 1.1057
H -1.1711 -0.4129 -2.5575
C -1.9034 -1.6576 -1.1634
H 3.0192 1.6235 2.3031
O -2.7003 -2.0861 -2.1679

Structure: Nc1ccc(NC(=O)O)c(CO)c1

40
C12H17N3O5S3
H 2.5110 -1.7751 -2.7968
O 0.7162 1.7947 -4.9882
H 0.7009 -1.3355 -1.0429
H 0.7230 -0.0359 -3.3239
S -1.6092 -2.4674 0.8322
S 3.0348 0.5218 -3.2142
H 1.3720 3.3217 3.2089
O -0.4064 -2.8990 0.2014
S 0.8195 1.0425 -1.1850
H -3.5772 -1.9110 -0.0014
C -2.5750 1.0126 2.5348
C -0.2323 -0.0965 1.4581
C 1.2706 0.8160 -2.9171
H -1.4004 2.7722 2.8581
N -3.8200 -1.0070 2.0656
O -2.2135 -3.2715 1.8482
O 0.6944 3.1421 -3.1930
H 3.4268 -0.1539 -0.3658
H -3.4741 1.4426 2.9569
C -1.4146 1.7619 2.4840
H 1.2027 -1.6784 1.2549
C -1.4328 -0.8313 1.4994
H 0.4897 2.6330 -5.4112
C 1.3303 -0.5890 -0.5591
C 0.8634 2.0583 -3.6784
C 1.0872 -0.6397 0.9575
H 1.3305 2.0690 1.0419
H -4.5344 -0.5248 2.5874
C -0.2479 1.2162 1.9624
H -3.7134 -1.9589 2.3913
C -2.6093 -0.2920 2.0571
H 4.1805 -1.3533 -2.4269
N -2.7187 -2.3197 -0.3607
H -2.3469 -1.7979 -1.1434
N 0.9771 1.9472 1.9862
O 0.7724 3.2729 2.4613
H 3.0066 -1.8703 -0.3509
H 1.8770 -0.0703 1.4494
C 2.7937 -0.9110 -0.8327
C 3.1459 -1.0352 -2.3054

Structure: Nc1ccc(NO)c(C[C@@H]2CCS[C@H](C(=O)O)S2)c1S(N)(=O)=O